Proton affinities (computed, gas phase, 298.15 K, machine-learned potential, ±1.9 kJ/mol)

**N#CC(O)CB(O)O**

ion formed: atom, proton affinity (kJ/mol)
[NH+]#CC(O)CB(O)O: N, 802
N#CC(O)CB(O)[OH2+]: O, 787
N#CC([OH2+])CB(O)O: O, 787

**OCC(CO)C(F)(F)F**

OCC(C[OH2+])C(F)(F)F: O, 822

**CN=CN(C)C**

C[NH+]=CN(C)C: N, 1001

**CC#CC=CC=O**

CC#CC=CC=[OH+]: O, 846